Bonds broken and formed, computed (isolated molecules, 298.15 K, bond dissociation enthalpies in kJ/mol, machine-learned potential, ±3 kJ/mol)

CC(C)(C)CC(=O)c1cccc(C(N)=O)c1 + chloromethane, CCl → CC(=O)CC(C)(C)C + NC(=O)c1cccc(Cl)c1; broken C-C in CC(C)(C)CC(=O)c1cccc(C(N)=O)c1 406, C-Cl in chloromethane, CCl 350; formed C-C in CC(=O)CC(C)(C)C 348, C-Cl in NC(=O)c1cccc(Cl)c1 404; ΔH 756 - 752 = 4 kJ/mol